Bond strengths (computed, gas phase, 298.15 K, some bonds left out, ±0.6 kcal/mol):

**C=CN1Cc2cnc3occc3c2CC1OC(F)(F)F**

bond	radicals formed	bond dissociation enthalpy (kcal/mol)
C-F	C=CN1Cc2cnc3occc3c2CC1O[C](F)F + [F] (fluorine atom)	128.0
C-H	C=CN1Cc2cnc3oc[c]c3c2CC1OC(F)(F)F + [H] (hydrogen atom)	119.6
C-H	C=CN1Cc2cnc3o[c]cc3c2CC1OC(F)(F)F + [H] (hydrogen atom)	119.6
C-H	[CH]=CN1Cc2cnc3occc3c2CC1OC(F)(F)F + [H] (hydrogen atom)	112.8
C-H	C=CN1Cc2[c]nc3occc3c2CC1OC(F)(F)F + [H] (hydrogen atom)	108.5
C-H	C=[C]N1Cc2cnc3occc3c2CC1OC(F)(F)F + [H] (hydrogen atom)	108.4
C-O	C=CN1Cc2cnc3occc3c2CC1[O] + F[C](F)F	104.6
C-N	[CH]=C (vinyl radical) + FC(F)(F)OC1Cc2c(cnc3occc23)C[N]1	98.5
C-H	C=CN1Cc2cnc3occc3c2C[C]1OC(F)(F)F + [H] (hydrogen atom)	95.8
C-O	C=CN1[CH]Cc2c(cnc3occc23)C1 + [O]C(F)(F)F	95.1
C-H	C=CN1Cc2cnc3occc3c2[CH]C1OC(F)(F)F + [H] (hydrogen atom)	88.0
C-H	C=CN1[CH]c2cnc3occc3c2CC1OC(F)(F)F + [H] (hydrogen atom)	81.8

**CC(N)C(=O)NCC#N**

bond	radicals formed	bond dissociation enthalpy (kcal/mol)
N-H	CC(N)C(=O)[N]CC#N + [H] (hydrogen atom)	111.3
C-C	[CH2]NC(=O)C(C)N + [C]#N	110.2
C-H	[CH2]C(N)C(=O)NCC#N + [H] (hydrogen atom)	102.4
N-H	CC([NH])C(=O)NCC#N + [H] (hydrogen atom)	100.8
C-N	CC(N)[C]=O + N#CC[NH]	98.5
C-N	CC(N)C([NH])=O + [CH2]C#N	87.8
C-C	C[CH]N + N#CCN[C]=O	84.9
C-H	C[C](N)C(=O)NCC#N + [H] (hydrogen atom)	84.6
C-H	CC(N)C(=O)N[CH]C#N + [H] (hydrogen atom)	84.2
C-N	C[CH]C(=O)NCC#N + [NH2] (amino radical)	82.8
C-C	[CH3] (methyl radical) + N#CCNC(=O)[CH]N	78.0

**COC1(Br)CC(C(=O)C[N+](=O)[O-])(C(C)C)O1**

bond	radicals formed	bond dissociation enthalpy (kcal/mol)
C-H	COC1(Br)[CH]C(C(=O)C[N+](=O)[O-])(C(C)C)O1 + [H] (hydrogen atom)	103.5
C-H	[CH2]C(C)C1(C(=O)C[N+](=O)[O-])CC(Br)(OC)O1 + [H] (hydrogen atom)	102.5
C-H	[CH2]OC1(Br)CC(C(=O)C[N+](=O)[O-])(C(C)C)O1 + [H] (hydrogen atom)	100.7
C-H	COC1(Br)CC(C(=O)[CH][N+](=O)[O-])(C(C)C)O1 + [H] (hydrogen atom)	97.7
C-H	COC1(Br)CC([C](C)C)(C(=O)C[N+](=O)[O-])O1 + [H] (hydrogen atom)	96.4
C-O	C[O] (methoxy radical) + CC(C)C1(C(=O)C[N+](=O)[O-])C[C](Br)O1	94.4
C-C	C[CH]C1(C(=O)C[N+](=O)[O-])CC(Br)(OC)O1 + [CH3] (methyl radical)	89.0
C-C	COC1(Br)C[C](C(C)C)O1 + O=[C]C[N+](=O)[O-]	85.1
C-C	COC1(Br)CC([C]=O)(C(C)C)O1 + [CH2][N+](=O)[O-]	82.8
C-C	COC1(Br)C[C](C(=O)C[N+](=O)[O-])O1 + C[CH]C (isopropyl radical)	79.6
C-Br	CO[C]1CC(C(=O)C[N+](=O)[O-])(C(C)C)O1 + [Br] (bromine atom)	71.4

**CC(=O)Nc1csc(N)n1**

bond	radicals formed	bond dissociation enthalpy (kcal/mol)
C-H	CC(=O)Nc1[c]sc(N)n1 + [H] (hydrogen atom)	116.7
C-N	CC([NH])=O + Nc1n[c]cs1	115.1
C-N	CC(=O)Nc1cs[c]n1 + [NH2] (amino radical)	106.5
C-H	[CH2]C(=O)Nc1csc(N)n1 + [H] (hydrogen atom)	97.7
N-H	CC(=O)[N]c1csc(N)n1 + [H] (hydrogen atom)	94.4
C-C	[CH3] (methyl radical) + Nc1nc(N[C]=O)cs1	89.1
N-H	CC(=O)Nc1csc([NH])n1 + [H] (hydrogen atom)	85.6
C-N	C[C]=O (acetyl radical) + [NH]c1csc(N)n1	80.3